# Bonds broken and formed (calculated, isolated molecules, 298.15 K, bond dissociation enthalpies in kJ/mol, ±2 kJ/mol)

C=CCOC(=O)NCC(=O)O + Cl → O=C(O)CNCl + C=CCOC=O
Broken: N-C in C=CCOC(=O)NCC(=O)O 423, Cl-H in Cl 431
Formed: N-Cl in O=C(O)CNCl 246, C-H in C=CCOC=O 414
ΔH = 854 - 660 = 194 kJ/mol